Tautomers (computed, isolated molecules, 298.15 K, from a machine-learned potential, ±0.4 kcal/mol):

| tautomer A | tautomer B | ΔH (A to B) (kcal/mol) | ΔG (A to B) (kcal/mol) | B at equilibrium (%) |
| --- | --- | --- | --- | --- |
| CC(=O)CC(=N)O | CC(=O)C=C(N)O | -9.0 | -8.8 | >99 |
| CC(=O)CC(=N)O | CC(O)=CC(=N)O | 0.3 | 1.1 | 13 |
| CC(=O)CC(=N)O | CC(=O)CC(N)=O | -12.6 | -13.1 | >99 |
| CC(=O)CC(=N)O | C=C(O)C=C(N)O | 15.4 | 15.7 | <1 |
| CC(C=O)C=O | CC(C=O)=CO | -4.6 | -3.2 | >99 |
| CN=C(CC(C)=O)OC | C=C(O)C=C(NC)OC | 18.0 | 19.8 | <1 |
| CN=C(CC(C)=O)OC | CN=C(C=C(C)O)OC | 2.2 | 3.4 | <1 |
| CN=C(CC(C)=O)OC | C=C(O)CC(=NC)OC | 10.8 | 11.8 | <1 |
| CN=C(CC(C)=O)OC | CNC(=CC(C)=O)OC | -4.2 | -3.7 | >99 |
| CC(=O)NCC(N)(O)S | C=C(O)NCC(N)(O)S | 26.8 | 27.2 | <1 |
| CC(=O)NCC(N)(O)S | CC(O)=NCC(N)(O)S | 13.6 | 13.6 | <1 |
| NNC(=S)NF | NNC(S)=NF | 4.4 | 4.6 | <1 |
| NNC(=S)NF | NN=C(S)NF | 7.9 | 7.9 | <1 |
| CC(=O)CSCCO | CC(O)=CSCCO | 6.5 | 6.4 | <1 |
| CC(=O)CSCCO | C=C(O)CSCCO | 11.1 | 10.9 | <1 |